Computed isomers of C12H9BrN2O2S (isolated molecules, 298.15 K, machine-learned potential, ±0.03 eV)

{"isomer": "COC(=O)/C(=N\\c1ccccc1Br)c1ccns1", "relative_enthalpy_ev": 0.000}
{"isomer": "COc1c(O)c(Br)cc2ccnc(SCC#N)c12", "relative_enthalpy_ev": 0.114}